## Isomers (calculated, gas phase, 298.15 K)

### C14H22 (±0.01 eV)

isomer: ΔH relative to the lowest isomer listed (eV)
C=C[C@H](C[C@@H](C=C)C1CC1)C1CCC1: 0.000
C=C[C@@H](C[C@@H](C=C)C1CC1)C1CCC1: 0.072

### C12H14N2O4 (±0.012 eV)

O=[N+]([O-])c1ccc([C@@H]2CC[C@@H]([N+](=O)[O-])CC2)cc1: 0.000
O=[N+]([O-])c1ccc([C@@H]2CC[C@H]([N+](=O)[O-])CC2)cc1: 0.050

### C13H18N4O (±0.012 eV)

O=C(Nc1cnccn1)N1CC[C@H]2CCC[C@H]2C1: 0.000
O=C(Nc1cnccn1)N1CC[C@H]2CCC[C@@H]2C1: 0.037

### C10H18F3P (±0.03 eV)

CP(C)[C@H]1CCCCC[C@@H]1C(F)(F)F: 0.055
CP(C)[C@H]1CCC[C@@H](C(F)(F)F)CC1: 0.000

### C12H11F2N (±0.03 eV)

CN(c1cccc2ccccc12)C(F)F: 0.000
FC(F)/C=C/C=C/C=C/c1ccncc1: 1.560
Cc1ccc(-c2ccc(C(F)F)[nH]2)cc1: 0.037
FC(F)c1ccc(Cc2ccccc2)[nH]1: 0.216

### C16H23N5O2S (±0.015 eV)

C[C@H]1CCC[C@H](/N=N/c2snc(C#N)c2C(=O)NO)[C@@H]1C(C)(C)C: 0.105
C[C@H]1CCC[C@H](/N=N/c2snc(C#N)c2C(=O)NO)[C@H]1C(C)(C)C: 0.000

### C5H3NO5 (±0.02 eV)

O=C(O)c1cocc1[N+](=O)[O-]: 3.522
O=C(O)c1ccc([N+](=O)[O-])o1: 3.521
O=C(O)c1coc(C(=O)O)n1: 0.000

### C7H12N2O2 (±0.02 eV)

C=C[C@H](NC(C)=O)OC(C)=N: 1.729
COC(=O)[C@H](C#N)CN(C)C: 2.187
C#CCOC(=O)[C@H](N)N(C)C: 3.727
NC(=O)[C@H]1CCC[C@@H]1C(N)=O: 0.000
C=C(C)CC(=N)OCC(N)=O: 1.622